Isomers (computed, gas phase, 298.15 K, ±0.03 eV)

C12H9N5O2

isomer	ΔH relative to the lowest isomer listed (eV)
CC(=O)NC#Cc1nccc2nc(C(C)=O)nnc12	2.650
O=C(CNc1cc2ccccc2cn1)c1nnno1	2.121
C#Cc1c(N)ncc(CC(=O)c2nc[nH]n2)c1C=O	1.950
Cc1cnnnc1OC(=O)c1ccc2cn[nH]c2c1	1.772
O=C(Nc1cocn1)Nc1cnnc2ccccc12	0.581
O=C(Nc1ncno1)Nc1cccc2ncccc12	0.000

C6H12NO2P

isomer	ΔH relative to the lowest isomer listed (eV)
CP(C)COCOCC#N	1.489
CP(C)CC(=N)OCC=O	0.808
CP(C)CN(C=O)CC=O	0.551
CP(C)CNC(=O)CC=O	0.084
CP(C)CC(=O)NCC=O	0.000

C10H13N4P

isomer	ΔH relative to the lowest isomer listed (eV)
CP(C)[C@H]1CCc2nncnc2[C@@H]1C#N	0.866
C[P@](CCN)c1ncnc2cnccc12	0.000

C15H25NOS2

isomer	ΔH relative to the lowest isomer listed (eV)
CS[C@H]1[C@H]2C[C@H]3[C@H]([C@@H](O)CN4CCCC4)CSC[C@]312	3.171
C[C@H]1[C@H]2CCS[C@H]2S[C@@H]1C(=O)NC1CCCCCC1	0.000